## Computed tautomeric equilibria (isolated molecules, 298.15 K, machine-learned potential, ±0.6 kcal/mol)

tautomer A	tautomer B	ΔH (A to B) (kcal/mol)	ΔG (A to B) (kcal/mol)	B at equilibrium (%)
CC(=O)Nc1cccc(C(C)C)n1	C=C(O)N=C1C=CCC(C(C)C)=N1	45.4	46.2	<1
CC(=O)Nc1cccc(C(C)C)n1	C=C(O)N=c1cccc(C(C)C)[nH]1	34.9	35.5	<1
CC(=O)Nc1cccc(C(C)C)n1	C=C(O)Nc1cccc(C(C)C)n1	20.9	21.7	<1
CC(=O)Nc1cccc(C(C)C)n1	C=C(O)NC1=CC=CC(=C(C)C)N1	51.0	50.3	<1
C#CCCC(C)C(=O)OC	C#CCCC(C)=C(O)OC	26.0	25.8	<1
CC(=O)c1cccc(S)c1	C=C(O)C1=CC=CC(=S)C1	34.3	34.8	<1
CC(=O)c1cccc(S)c1	C=C(O)c1cccc(S)c1	12.3	12.5	<1
CC(=O)c1cccc(S)c1	CC(=O)C1=CC=CC(=S)C1	24.0	23.9	<1
COC(=O)C1CCCC(OC(C)=O)C1	C=C(O)OC1CCCC(=C(O)OC)C1	53.6	53.9	<1
COC(=O)C1CCCC(OC(C)=O)C1	C=C(O)OC1CCCC(C(=O)OC)C1	26.6	27.5	<1
COC(=O)C1CCCC(OC(C)=O)C1	COC(O)=C1CCCC(OC(C)=O)C1	27.5	26.9	<1